Computed enthalpies of isomers (gas phase, 298.15 K)

**C7H15NOS (±0.8 kJ/mol)**

isomer: relative enthalpy (kJ/mol)
CO[C@H]1CCC[C@@H](SC)N1: 12.3
CO[C@H]1CCC[C@H](SC)N1: 0.0

**C9H14ClN2P (±2 kJ/mol)**

CN(C)c1cc(Cl)ncc1P(C)C: 41.2
CC(C)c1cnc(P(C)C)c(Cl)n1: 0.0

**C17H21N5S (±4 kJ/mol)**

c1ccc(NCc2snnc2/N=N/[C@]23CCCC[C@H]2CC3)cc1: 123.1
C(=N\c1ccncc1CCCc1ccnnn1)/[C@H]1CCCSC1: 47.3
C(=C\c1cccc(CS[C@H]2CCCCCN2)n1)/c1cnncn1: 21.0
C(=N\[C@]12CCNC[C@@H]1CCCSC2)/c1cc2ncccc2nn1: 0.0

**C10H22N2O (±2 kJ/mol)**

CN[C@]1(C(C)(C)C)CCCCNO1: 150.3
CC(C)(C)N(O)[C@H]1CCCCCN1: 146.5
CC(C)(C)[C@H]1CC[C@H](NN)[C@@H](O)C1: 29.8
CN[C@]1(O)CCCN[C@@H](C(C)C)C1: 0.0

**C12H17ClN6O4S (±1.4 kJ/mol)**

COc1cnc(S(=O)(=O)c2ccncn2)n1[C@H](C)N(N)C[C@@H](O)Cl: 3.6
COc1cnc(S(=O)(=O)c2ccncn2)n1[C@H](C)N(N)C[C@H](O)Cl: 0.0

**C13H16O2 (±3 kJ/mol)**

C=CCO[C@H](C=C)c1ccc(OC)cc1: 199.9
C=C[C@H](OC/C=C/OC)c1ccccc1: 193.5
C=C[C@H](Cc1ccccc1)OC(=O)CC: 4.4
C=C[C@H](C)OC(=O)Cc1ccc(C)cc1: 0.0

**C10H20 (±0.8 kJ/mol)**

C[C@H]1CCC[C@H]1C(C)(C)C: 14.7
C[C@H]1CCC[C@@H]1C(C)(C)C: 0.0

**C12H24BN5O3S2 (±1.4 kJ/mol)**

CC[C@H](Sc1sncc1NC)N(CB(O)O)[C@]1(N)CO[C@@H](N)C1: 44.9
CC[C@H](Sc1sncc1NC)N(CB(O)O)[C@@]1(N)CO[C@@H](N)C1: 21.1
CC[C@H](Sc1sncc1NC)N(CB(O)O)[C@@]1(N)CO[C@H](N)C1: 18.6
CC[C@H](Sc1sncc1NC)N(CB(O)O)[C@]1(N)CO[C@H](N)C1: 0.0